Computed heats of reaction (gas phase, 298.15 K, from a machine-learned potential, ±0.6 kcal/mol)

reaction,type,heat of reaction (kcal/mol)
CC(C)(C)c1nc(F)cs1 + ClCl -> CC(C)(CCl)c1nc(F)cs1 + Cl,chlorination of a saturated carbon,-29.1
Clc1nc(C2CC2)cs1 + [H][H] -> CCCc1csc(Cl)n1,opening of the three-membered ring with hydrogen,-37.2
Clc1nc(C2CC2)cs1 + ClCl -> Clc1nc(C2(Cl)CC2)cs1 + Cl,chlorination of a saturated carbon,-30.6
CC(C#N)Sc1cc(C#N)oc1F + OO -> CC(C#N)S(=O)c1cc(C#N)oc1F + O,oxidation of the sulfur atom with hydrogen peroxide,-46.2
CC(C#N)Sc1cc(C#N)oc1F + ClCl -> N#Cc1cc(SC(C#N)CCl)c(F)o1 + Cl,chlorination of a saturated carbon,-25.0
CC1CC(C#N)CO1 + ClCl -> CC1(Cl)CC(C#N)CO1 + Cl,chlorination of a saturated carbon,-35.4
CC1CC(C#N)CO1 + O -> CC1CC(C(N)=O)CO1,addition of water to the C≡N bond,-18.9
Nc1ccc(NC(=O)O)cc1 + O[N+](=O)[O-] -> Nc1ccc(NC(=O)O)cc1[N+](=O)[O-] + O,nitration of the aromatic ring with nitric acid,-32.0
Nc1ccc(NC(=O)O)cc1 + CO -> COC(=O)Nc1ccc(N)cc1 + O,esterification with methanol,-4.3
COOC=CCCl + [H][H] -> COOCCCCl,hydrogenation of the C=C bond,-28.7
COOC=CCCl + O -> COOC=CCO + Cl,exchange of chlorine for hydroxyl,6.0